**Calculated acidities (gas phase, 298.15 K, ±2 kJ/mol)**

N#CCOC(=O)C(N)C#N:

| ion formed | atom | deprotonation enthalpy (kJ/mol) |
| --- | --- | --- |
| N#CCOC(=O)[C-](N)C#N | C | 1378.5 |
| N#C[CH-]OC(=O)C(N)C#N | C | 1481.1 |
| N#CCOC(=O)C([NH-])C#N | N | 1509.0 |

N#CCOC(=O)C(N)C(=O)O:

| ion formed | atom | deprotonation enthalpy (kJ/mol) |
| --- | --- | --- |
| N#CCOC(=O)C(N)C(=O)[O-] | O | 1365.5 |
| N#CCOC(=O)[C-](N)C(=O)O | C | 1395.6 |
| N#C[CH-]OC(=O)C(N)C(=O)O | C | 1497.7 |

N#CCOC(=O)C(N)C(F)(F)F:

| ion formed | atom | deprotonation enthalpy (kJ/mol) |
| --- | --- | --- |
| N#CCOC(=O)[C-](N)C(F)(F)F | C | 1433.3 |
| N#C[CH-]OC(=O)C(N)C(F)(F)F | C | 1492.5 |
| N#CCOC(=O)C([NH-])C(F)(F)F | N | 1526.8 |

N#CCOC(=O)C(N)C(N)=O:

| ion formed | atom | deprotonation enthalpy (kJ/mol) |
| --- | --- | --- |
| N#CCOC(=O)[C-](N)C(N)=O | C | 1405.7 |
| N#CCOC(=O)C(N)C([NH-])=O | N | 1452.7 |
| N#C[CH-]OC(=O)C(N)C(N)=O | C | 1515.8 |
| N#CCOC(=O)C([NH-])C(N)=O | N | 1531.4 |